Isomers of C11H17N5O2, calculated (isolated molecules, 298.15 K, machine-learned potential, ±0.012 eV)

isomer: ΔH relative to the lowest isomer listed (eV)
NC[C@@]12COCC[C@H]1C[C@@H]2NC(=O)n1cncn1: 0.618
NC[C@@]12COCC[C@H]1C[C@H]2NC(=O)n1cncn1: 0.464
NC[C@@]12COCC[C@@H]1C[C@H]2NC(=O)n1cncn1: 0.100
NC[C@@]12COCC[C@@H]1C[C@@H]2NC(=O)n1cncn1: 0.000